Bond lengths and angles of Cl[C@@]12CCNC[C@@H]1C2, calculated (gas phase, atoms numbered as in the SMILES, hydrogens last)

bond: length (Å)
Cl1-C2: 1.769
C2-C3: 1.518
C3-C4: 1.523
C4-N5: 1.458
N5-C6: 1.457
C6-C7: 1.508
C7-C8: 1.507
C7-C2: 1.502
C8-C2: 1.498
C3-H9: 1.090
C3-H10: 1.088
C4-H11: 1.100
C4-H12: 1.089
N5-H13: 1.010
C6-H14: 1.091
C6-H15: 1.100
C7-H16: 1.081
C8-H17: 1.081
C8-H18: 1.079

angle: value (degrees)
Cl1-C2-C3: 113.9
Cl1-C2-C7: 116.3
Cl1-C2-C8: 115.7
C3-C2-C7: 120.3
C3-C2-C8: 120.1
C7-C2-C8: 60.3
C2-C3-C4: 111.4
C3-C4-N5: 109.5
C4-N5-C6: 110.0
N5-C6-C7: 109.9
C6-C7-C8: 119.7
C6-C7-C2: 118.5
C8-C7-C2: 59.7
C7-C8-C2: 60.0